## Conformers, computed (gas phase, atoms numbered as in the SMILES, hydrogens last, machine-learned potential, ±0.1 kcal/mol)

### CS(=O)(=O)C1(S(C)(=O)=O)C[C@@](C(N)(F)F)(C(F)(F)F)C[C@H]1C#N

{"conformer": "1", "shape": "C1-S2-C5-S6 -68°; S2-C5-S6-C7 -75°; C10-C11-C12-N13 -67°; C11-C12-N13-H32 -170°; C10-C11-C16-F17 -68°; hydrogen bond N13-H···O4 2.06 Å", "delta_e_kcal_per_mol": 0.00}
{"conformer": "2", "shape": "C1-S2-C5-S6 48°; S2-C5-S6-C7 61°; C10-C11-C12-N13 -179°; C11-C12-N13-H32 -61°; C10-C11-C16-F17 -68°", "delta_e_kcal_per_mol": 1.42}
{"conformer": "3", "shape": "C1-S2-C5-S6 -77°; S2-C5-S6-C7 -67°; C10-C11-C12-N13 52°; C11-C12-N13-H32 -169°; C10-C11-C16-F17 -71°", "delta_e_kcal_per_mol": 1.45}
{"conformer": "4", "shape": "C1-S2-C5-S6 53°; S2-C5-S6-C7 52°; C10-C11-C12-N13 29°; C11-C12-N13-H32 -80°; C10-C11-C16-F17 48°; hydrogen bond N13-H···O4 2.15 Å", "delta_e_kcal_per_mol": 2.92}
{"conformer": "5", "shape": "C1-S2-C5-S6 59°; S2-C5-S6-C7 48°; C10-C11-C12-N13 -68°; C11-C12-N13-H32 55°; C10-C11-C16-F17 48°; hydrogen bond N13-H···O3 2.06 Å", "delta_e_kcal_per_mol": 4.56}

### CCc1csc(NC(C)=O)n1

{"conformer": "1", "shape": "C1-C2-C3-C4 115°; S5-C6-N7-C8 0°; C6-N7-C8-C9 178°", "delta_e_kcal_per_mol": 0.00}
{"conformer": "2", "shape": "C1-C2-C3-C4 -116°; S5-C6-N7-C8 -177°; C6-N7-C8-C9 0°", "delta_e_kcal_per_mol": 4.02}
{"conformer": "3", "shape": "C1-C2-C3-C4 -116°; S5-C6-N7-C8 3°; C6-N7-C8-C9 0°", "delta_e_kcal_per_mol": 4.38}

### CC(=O)N[C@@H]1C[C@@H](CO)CCC1=O

{"conformer": "1", "shape": "C1-C2-N4-C5 -176°; C2-N4-C5-C6 -78°; C6-C7-C8-O9 -48°; C7-C8-O9-H24 72°", "delta_e_kcal_per_mol": 0.00}
{"conformer": "2", "shape": "C1-C2-N4-C5 -174°; C2-N4-C5-C6 -78°; C6-C7-C8-O9 -178°; C7-C8-O9-H24 69°", "delta_e_kcal_per_mol": 1.44}
{"conformer": "3", "shape": "C1-C2-N4-C5 -174°; C2-N4-C5-C6 -77°; C6-C7-C8-O9 68°; C7-C8-O9-H24 -169°", "delta_e_kcal_per_mol": 1.45}
{"conformer": "4", "shape": "C1-C2-N4-C5 -176°; C2-N4-C5-C6 -80°; C6-C7-C8-O9 -60°; C7-C8-O9-H24 -64°", "delta_e_kcal_per_mol": 3.11}
{"conformer": "5", "shape": "C1-C2-N4-C5 -173°; C2-N4-C5-C6 -81°; C6-C7-C8-O9 -68°; C7-C8-O9-H24 162°", "delta_e_kcal_per_mol": 3.67}

### CC(C)(C)[C@@H]1C(=O)N[C@@H]1C(C)(C)C

{"conformer": "1", "shape": "C1-C2-C5-C6 165°; N8-C9-C10-C11 59°", "delta_e_kcal_per_mol": 0.00}
{"conformer": "2", "shape": "C1-C2-C5-C6 -60°; N8-C9-C10-C11 74°", "delta_e_kcal_per_mol": 0.99}

### Oc1cc(Sc2cnns2)c(Cl)c(Cl)c1CNCC(F)F

{"conformer": "1", "shape": "H22-O1-C2-C3 164°; C3-C4-S5-C6 116°; C4-S5-C6-C7 155°; C13-C15-C16-N17 -138°; C15-C16-N17-C18 72°; hydrogen bond O1-H···N17 1.79 Å", "delta_e_kcal_per_mol": 0.00}
{"conformer": "2", "shape": "H22-O1-C2-C3 161°; C3-C4-S5-C6 116°; C4-S5-C6-C7 156°; C13-C15-C16-N17 -135°; C15-C16-N17-C18 -177°; hydrogen bond O1-H···N17 1.82 Å", "delta_e_kcal_per_mol": 0.66}
{"conformer": "3", "shape": "H22-O1-C2-C3 -161°; C3-C4-S5-C6 115°; C4-S5-C6-C7 -27°; C13-C15-C16-N17 135°; C15-C16-N17-C18 -66°; hydrogen bond O1-H···N17 1.81 Å", "delta_e_kcal_per_mol": 0.93}
{"conformer": "4", "shape": "H22-O1-C2-C3 165°; C3-C4-S5-C6 96°; C4-S5-C6-C7 -136°; C13-C15-C16-N17 -142°; C15-C16-N17-C18 72°; hydrogen bond O1-H···N17 1.77 Å", "delta_e_kcal_per_mol": 0.97}
{"conformer": "5", "shape": "H22-O1-C2-C3 -159°; C3-C4-S5-C6 114°; C4-S5-C6-C7 -25°; C13-C15-C16-N17 136°; C15-C16-N17-C18 174°; hydrogen bond O1-H···N17 1.81 Å", "delta_e_kcal_per_mol": 1.80}

### O[C@@H](Oc1ccccc1)c1ccccc1

{"conformer": "1", "shape": "H16-O1-C2-O3 -68°; O1-C2-O3-C4 -74°; C2-O3-C4-C5 14°; O1-C2-C10-C11 -146°", "delta_e_kcal_per_mol": 0.00}
{"conformer": "2", "shape": "H16-O1-C2-O3 60°; O1-C2-O3-C4 70°; C2-O3-C4-C5 165°; O1-C2-C10-C11 -163°", "delta_e_kcal_per_mol": 1.38}
{"conformer": "3", "shape": "H16-O1-C2-O3 -75°; O1-C2-O3-C4 -158°; C2-O3-C4-C5 169°; O1-C2-C10-C11 76°", "delta_e_kcal_per_mol": 1.67}